Computed positions (Å), a relaxed molecule. Atoms in the order of the SMILES, hydrogens last

atom x y z
C1 1.80 2.39 -1.76
C2 0.56 2.82 -1.52
C3 -0.48 2.03 -0.78
C4 -1.62 1.61 -1.69
C5 -2.64 0.73 -1.00
C6 -3.09 1.12 0.39
O7 -3.09 -0.25 -1.55
O8 0.05 0.82 -0.23
C9 0.77 0.96 0.92
C10 1.26 -0.11 1.55
Si11 1.04 -1.86 0.96
C12 1.77 -2.05 -0.75
C13 1.94 -2.97 2.16
C14 -0.77 -2.30 0.92
H15 2.49 3.00 -2.32
H16 2.14 1.43 -1.41
H17 0.23 3.78 -1.89
H18 -0.87 2.64 0.04
H19 -1.23 1.06 -2.55
H20 -2.13 2.50 -2.06
H21 -2.28 0.91 1.09
H22 -3.96 0.53 0.67
H23 -3.31 2.18 0.45
H24 0.90 1.99 1.25
H25 1.82 0.12 2.46
H26 1.65 -3.07 -1.12
H27 1.28 -1.37 -1.45
H28 2.84 -1.82 -0.75
H29 1.86 -4.02 1.86
H30 1.53 -2.88 3.17
H31 3.00 -2.72 2.21
H32 -0.91 -3.35 0.64
H33 -1.23 -2.15 1.90
H34 -1.31 -1.69 0.19

SMILES: C=C[C@@H](CC(C)=O)O/C=C\[Si](C)(C)C